Calculated positions (Å), relaxed positions (Å), forces (eV/Å, ±0.009) and work on the way back, half of force times distance (eV), distorted molecules. Atoms in the order of the SMILES, hydrogens last

# CN(/C=C\CC(=O)O)CC#N

atom x y z x0 y0 z0 Fx Fy Fz work
C1 -1.725 0.617 2.030 -1.742 0.675 1.939 -4.283 4.868 -10.391 0.650
N2 -0.680 0.522 1.130 -0.651 0.413 1.006 3.473 -4.045 -2.768 0.442
C3 -1.067 0.244 -0.301 -1.111 0.326 -0.332 -10.368 -2.484 13.342 -0.081
C4 -0.547 0.475 -1.313 -0.355 0.593 -1.400 11.649 3.644 -15.568 2.011
C5 0.991 0.948 -1.319 1.071 1.058 -1.325 -2.739 6.256 1.294 0.231
C6 1.941 -0.024 -1.563 2.009 -0.064 -1.683 6.133 -4.920 -1.146 0.376
O7 2.654 -0.775 -0.790 2.569 -0.784 -0.896 -3.679 3.395 -3.998 0.353
O8 2.170 -0.002 -3.168 2.132 -0.210 -3.015 2.550 -5.636 4.750 0.901
C9 0.220 -0.605 1.531 0.158 -0.725 1.422 -3.122 -2.467 -5.135 0.525
C10 -0.471 -2.174 1.452 -0.609 -1.991 1.446 7.395 9.886 0.278 0.393
N11 -1.312 -2.865 1.441 -1.265 -2.943 1.450 -7.727 -7.212 -0.177 0.099
H12 -1.427 0.813 2.847 -1.330 0.815 2.936 4.008 1.989 11.020 0.687
H13 -2.514 0.031 1.974 -2.471 -0.144 1.971 -3.109 -3.832 -0.208 0.269
H14 -2.246 1.634 1.694 -2.249 1.588 1.644 0.756 -1.569 0.880 0.013
H15 -2.143 -0.077 -0.438 -2.147 0.028 -0.471 0.929 0.102 0.878 -0.011
H16 -0.596 0.452 -2.463 -0.791 0.461 -2.381 -1.997 -0.783 2.139 0.279
H17 1.030 1.423 -0.281 1.298 1.383 -0.313 0.806 -0.659 -1.275 0.142
H18 1.209 1.884 -2.162 1.229 1.879 -2.024 -0.936 -2.751 2.363 0.161
H19 2.874 -1.149 -3.100 2.705 -0.975 -3.156 -2.787 4.793 -0.573 0.669
H20 0.494 -0.666 2.474 0.538 -0.538 2.426 1.715 0.776 4.287 -0.015
H21 0.927 -0.801 0.765 1.009 -0.847 0.757 1.333 0.649 0.006 0.040

Sum of the work: 8.131 eV. Energy above the relaxed shape: 9.092 eV

# C[Si](C)(C)CC(=O)SCCC#N

atom x y z x0 y0 z0 Fx Fy Fz work
C1 0.691 -3.160 -1.513 0.691 -3.160 -1.513 0.009 -0.226 0.365 0.000
Si2 0.451 -1.387 -0.985 0.451 -1.387 -0.985 0.231 -1.218 0.656 0.000
C3 0.291 -0.481 -2.525 0.249 -0.275 -2.464 -1.210 5.457 2.103 0.652
C4 1.871 -0.829 0.083 1.871 -0.829 0.083 -0.049 0.147 -0.077 0.000
C5 -1.167 -1.344 0.020 -1.167 -1.344 0.020 -0.010 0.119 -0.103 0.000
C6 -1.505 0.036 0.465 -1.505 0.036 0.465 -0.013 0.012 -0.001 0.000
O7 -2.021 0.877 -0.237 -2.021 0.877 -0.237 -0.013 0.008 0.000 0.000
S8 -1.004 0.384 2.141 -1.004 0.384 2.141 0.000 -0.009 -0.004 0.000
C9 -1.409 2.139 2.187 -1.409 2.139 2.187 -0.003 0.004 0.021 0.000
C10 -0.437 3.006 1.389 -0.437 3.006 1.389 0.019 0.024 -0.007 0.000
C11 0.939 2.893 1.872 0.939 2.893 1.872 -0.040 -0.001 -0.015 0.000
N12 2.023 2.792 2.262 2.023 2.792 2.262 0.024 0.000 0.007 0.000
H13 1.600 -3.265 -2.107 1.600 -3.265 -2.107 0.003 0.036 0.001 0.000
H14 -0.146 -3.508 -2.120 -0.146 -3.508 -2.120 0.004 0.031 0.013 0.000
H15 0.781 -3.822 -0.650 0.781 -3.822 -0.650 0.014 -0.120 -0.033 0.000
H16 1.154 -0.275 -3.073 1.154 -0.275 -3.073 1.371 -0.290 -1.130 0.000
H17 0.043 0.751 -2.159 0.043 0.751 -2.159 0.638 -3.159 -0.667 0.000
H18 -0.581 -0.603 -3.092 -0.581 -0.603 -3.092 -1.019 -0.754 -1.079 0.000
H19 1.976 -1.461 0.966 1.976 -1.461 0.966 -0.041 -0.007 -0.028 0.000
H20 2.804 -0.883 -0.478 2.804 -0.883 -0.478 0.021 -0.007 -0.009 0.000
H21 1.751 0.199 0.431 1.751 0.199 0.431 0.020 -0.010 0.008 0.000
H22 -1.070 -2.016 0.874 -1.070 -2.016 0.874 0.039 -0.008 -0.028 0.000
H23 -1.968 -1.699 -0.631 -1.968 -1.699 -0.631 0.001 -0.005 0.009 0.000
H24 -1.406 2.416 3.239 -1.406 2.416 3.239 -0.001 -0.002 -0.011 0.000
H25 -2.411 2.263 1.785 -2.411 2.263 1.785 0.002 -0.002 0.002 0.000
H26 -0.741 4.052 1.454 -0.741 4.052 1.454 0.003 -0.016 -0.002 0.000
H27 -0.469 2.718 0.339 -0.469 2.718 0.339 -0.002 0.001 0.009 0.000

Sum of the work: 0.652 eV. Energy above the relaxed shape: 0.795 eV